## Vibrations (calculated, gas phase, harmonic)

### COC(=O)CC(=O)O/N=C/C=O, C6H7NO5

Vibrational wavenumbers, cm⁻¹: 35, 52, 83, 98, 113, 120, 149, 172, 193, 283, 315, 351, 370, 413, 463, 554, 595, 642, 665, 767, 858, 894, 933, 970, 1024, 1025, 1065, 1128, 1174, 1186, 1220, 1249, 1308, 1326, 1340, 1403, 1454, 1479, 1497, 1508, 1651, 1760, 1810, 1860, 2992, 3069, 3095, 3153, 3156, 3167, 3187
Zero-point energy: 3.681 eV
Entropy at 298.15 K (vibrations below 60 cm^-1 counted as 60): 469.8 J/(mol K)
Rotational constants (GHz): 1.137, 0.640, 0.484

### COC(=O)CC(=O)O/N=C\C=O, C6H7NO5

Vibrational wavenumbers, cm⁻¹: 24, 32, 85, 105, 125, 132, 145, 157, 171, 265, 304, 377, 414, 425, 476, 565, 598, 612, 696, 766, 880, 891, 929, 966, 988, 1018, 1043, 1128, 1172, 1186, 1218, 1246, 1271, 1319, 1382, 1404, 1451, 1481, 1497, 1508, 1662, 1744, 1802, 1856, 3053, 3070, 3096, 3154, 3155, 3187, 3199
Zero-point energy: 3.684 eV
Entropy at 298.15 K (vibrations below 60 cm^-1 counted as 60): 469.0 J/(mol K)
Rotational constants (GHz): 1.380, 0.536, 0.422

### COC(=O)CC(=O)O/N=C/CC(C)=O, C8H11NO5

Vibrational wavenumbers, cm⁻¹: 20, 34, 54, 64, 67, 97, 102, 118, 131, 154, 197, 210, 290, 306, 340, 364, 407, 450, 474, 519, 570, 612, 625, 664, 769, 822, 845, 864, 899, 950, 957, 981, 1003, 1050, 1066, 1127, 1180, 1188, 1195, 1219, 1235, 1261, 1320, 1325, 1340, 1381, 1403, 1452, 1453, 1474, 1479, 1486, 1499, 1506, 1702, 1775, 1802, 1843, 3044, 3049, 3070, 3095, 3098, 3118, 3155, 3158, 3159, 3168, 3185
Zero-point energy: 5.209 eV
Entropy at 298.15 K (vibrations below 60 cm^-1 counted as 60): 533.1 J/(mol K)
Rotational constants (GHz): 1.030, 0.447, 0.372

### COC(=O)CC(=O)O/N=C\CC(C)=O, C8H11NO5

Vibrational wavenumbers, cm⁻¹: 32, 46, 65, 79, 90, 94, 130, 133, 163, 175, 193, 216, 277, 299, 376, 383, 398, 473, 501, 562, 578, 608, 678, 696, 776, 787, 854, 899, 907, 943, 973, 977, 1003, 1029, 1041, 1085, 1150, 1192, 1209, 1222, 1243, 1258, 1268, 1315, 1343, 1375, 1401, 1457, 1459, 1464, 1482, 1483, 1498, 1513, 1687, 1774, 1793, 1861, 3046, 3060, 3071, 3091, 3120, 3122, 3151, 3162, 3166, 3186, 3187
Zero-point energy: 5.228 eV
Entropy at 298.15 K (vibrations below 60 cm^-1 counted as 60): 519.6 J/(mol K)
Rotational constants (GHz): 0.838, 0.656, 0.432